Tautomeric equilibria, computed (isolated molecules, 298.15 K, ±0.5 kcal/mol)

tautomer A: tautomer B | ΔH (A to B) (kcal/mol) | ΔG (A to B) (kcal/mol) | B at equilibrium (%)
COC(=O)COC(=O)C(O)C=O: COC(O)=COC(O)C(=O)C=O | 43.4 | 43.1 | <1
COC(=O)COC(=O)C(O)C=O: COC(O)=COC(O)=C(O)C=O | 38.0 | 38.0 | <1
COC(=O)COC(=O)C(O)C=O: COC(O)=COC(=O)C(=O)CO | 29.0 | 28.4 | <1
COC(=O)COC(=O)C(O)C=O: COC(=O)COC(=O)C(O)=CO | 0.3 | 0.3 | 38
COC(=O)COC(=O)C(O)CN: COC(O)=COC(O)=C(O)CN | 50.8 | 50.7 | <1
COC(=O)COC(=O)C(O)CN: COC(O)=COC(=O)C(O)CN | 26.9 | 27.6 | <1
COC(=O)COC(=O)C(O)CN: COC(=O)COC(O)=C(O)CN | 22.2 | 22.7 | <1
COC(=O)COC(=O)C(O)CN: COC(O)=COC(O)C(=O)CN | 38.6 | 38.1 | <1
COC(=O)COC(=O)C(O)Cl: COC(O)=COC(O)C(=O)Cl | 35.5 | 35.7 | <1
COC(=O)COC(=O)C(O)Cl: COC(O)=COC(O)=C(O)Cl | 54.8 | 54.9 | <1
COC(=O)COC(=O)C(O)Cl: COC(=O)COC(O)=C(O)Cl | 26.9 | 27.4 | <1
COC(=O)COC(=O)C(O)Cl: COC(O)=COC(=O)C(O)Cl | 26.7 | 26.9 | <1
COC(=O)COC(=O)C(O)F: COC(=O)COC(O)=C(O)F | 31.6 | 31.8 | <1
COC(=O)COC(=O)C(O)F: COC(O)=COC(O)=C(O)F | 60.7 | 60.1 | <1
COC(=O)COC(=O)C(O)F: COC(O)=COC(=O)C(O)F | 27.6 | 27.4 | <1
COC(=O)COC(=O)C(O)F: COC(O)=COC(O)C(=O)F | 32.3 | 32.2 | <1
COC(=O)COC(=O)C(O)NC(C)=O: COC(=O)COC(O)=C(O)N=C(C)O | 30.7 | 31.7 | <1
COC(=O)COC(=O)C(O)NC(C)=O: COC(O)=COC(O)C(=O)NC(C)=O | 29.3 | 30.5 | <1
COC(=O)COC(=O)C(O)NC(C)=O: COC(=O)COC(O)C(=O)NC(C)=O | 5.9 | 6.0 | <1
COC(=O)COC(=O)C(O)NC(C)=O: COC(O)=COC(O)=C(O)N=C(C)O | 62.3 | 61.8 | <1
COC(=O)COC(=O)C(O)OC: COC(=O)C(O)OC=C(O)OC | 23.2 | 23.9 | <1
COC(=O)COC(=O)C(O)OC: COC(O)=COC(O)=C(O)OC | 55.8 | 55.5 | <1
COC(=O)COC(=O)C(O)OC: COC(O)=COC(=O)C(O)OC | 27.7 | 27.4 | <1
COC(=O)COC(=O)C(O)OC: COC(=O)COC(O)=C(O)OC | 26.6 | 26.7 | <1
COC(=O)COC(=O)C(O)SC: COC(O)=COC(O)=C(O)SC | 50.3 | 49.8 | <1
COC(=O)COC(=O)C(O)SC: COC(O)=COC(O)C(=O)SC | 32.8 | 31.7 | <1
COC(=O)COC(=O)C(O)SC: COC(O)=COC(=O)C(O)SC | 28.6 | 28.0 | <1
COC(=O)COC(=O)C(O)SC: COC(=O)COC(O)=C(O)SC | 24.3 | 24.0 | <1
COC(=O)COC(=O)C(O)c1ccccc1: COC(O)=COC(=O)C(O)c1ccccc1 | 26.2 | 26.1 | <1
COC(=O)COC(=O)C(O)c1ccccc1: COC(=O)COC(O)=C(O)c1ccccc1 | 21.9 | 22.0 | <1
COC(=O)COC(=O)C(O)c1ccccc1: COC(O)=COC(O)=C(O)c1ccccc1 | 50.6 | 50.2 | <1
COC(=O)COC(=O)C(O)c1ccccc1: COC(=O)COC(O)C(=O)c1ccccc1 | 9.4 | 9.3 | <1
COC(O)C(=O)OCBr: COC(O)=C(O)OCBr | 27.3 | 26.7 | <1
COC(O)C(=O)OCBr: COC(=O)C(O)OCBr | -5.3 | -5.4 | >99
COC(O)C(=O)OCC#N: COC(O)=C(O)OCC#N | 27.4 | 27.1 | <1
COC(O)C(=O)OCC#N: COC(=O)C(O)OCC#N | -3.3 | -3.1 | >99
COC(O)C(=O)OCC(C)=O: C=C(O)COC(=O)C(O)OC | 11.4 | 12.2 | <1
COC(O)C(=O)OCC(C)=O: COC(=O)C(O)OCC(C)=O | 0.1 | 0.0 | 52
COC(O)C(=O)OCC(C)=O: COC(=O)C(O)OC=C(C)O | 6.2 | 6.8 | <1
COC(O)C(=O)OCC(C)=O: COC(O)=C(O)OCC(C)=O | 26.5 | 26.4 | <1
COC(O)C(=O)OCC(C)C: COC(O)=C(O)OCC(C)C | 31.5 | 30.7 | <1
COC(O)C(=O)OCC(C)C: COC(=O)C(O)OCC(C)C | 0.2 | -0.1 | 53